A distorted molecule: calculated positions (Å), displacements from the relaxed shape (Å), forces (eV/Å, ±0.009) and work on the way back, half of force times distance (eV); atoms in the order of the SMILES, hydrogens last

FC(F)/C=C/[C@@H]1C[C@@H]1S:

atom x y z dx dy dz Fx Fy Fz work
F1 -2.623 2.342 -1.228 0.007 0.043 -0.010 1.621 -0.809 -0.273 0.010
C2 -2.252 1.023 -1.360 0.042 0.035 0.013 -0.820 -0.789 -1.952 0.044
F3 -2.827 0.630 -2.647 -0.156 -0.018 -0.008 1.876 0.692 1.874 0.160
C4 -0.767 0.574 -1.087 0.066 -0.229 0.112 -12.671 23.936 -29.469 4.809
C5 -0.396 0.016 -0.265 -0.053 0.021 -0.006 11.245 -19.592 26.159 0.582
C6 1.096 -0.189 -0.111 0.005 0.035 -0.078 -3.662 -5.079 6.363 0.346
C7 1.567 -1.586 0.452 -0.017 -0.004 0.050 8.758 4.225 -5.340 0.216
C8 1.751 -0.439 1.310 0.113 0.000 -0.057 -6.601 -1.095 0.178 0.378
S9 0.636 -0.583 2.782 0.059 -0.050 -0.009 -0.181 3.040 -0.482 0.079
H10 -2.870 0.522 -0.703 0.018 0.120 -0.029 -1.206 -1.217 1.568 0.107
H11 -0.113 1.458 -1.883 0.083 0.094 -0.012 -1.265 -3.033 2.253 0.209
H12 -1.188 -0.614 0.379 -0.163 -0.075 -0.014 2.155 1.293 -0.864 0.218
H13 1.651 0.418 -0.605 -0.097 0.083 0.080 3.526 3.181 -3.761 0.189
H14 0.883 -2.202 0.700 0.054 0.133 0.122 -4.354 -4.513 1.163 0.347
H15 2.690 -1.932 -0.126 0.178 0.012 -0.115 -3.800 0.449 1.882 0.444
H16 2.615 -0.067 1.559 0.003 -0.056 0.003 4.599 2.007 0.805 0.048
H17 0.222 0.861 2.858 -0.065 0.090 -0.018 0.780 -2.696 -0.105 0.146

Sum of the work: 8.332 eV. Energy above the relaxed shape: 7.691 eV